Calculated heats of reaction (isolated molecules, 298.15 K, from a machine-learned potential, ±2 kJ/mol):

reaction: type, ΔH (kJ/mol), Gibbs energy of reaction (kJ/mol)
O=[N+]([O-])c1cc([N+](=O)[O-])[nH]n1 + ClCl (chlorine) ⇌ O=[N+]([O-])c1n[nH]c([N+](=O)[O-])c1Cl + Cl (hydrogen chloride): chlorination of the aromatic ring, -80, -78
O=[N+]([O-])c1cc([N+](=O)[O-])[nH]n1 + 3 [H][H] (hydrogen) ⇌ Nc1cc([N+](=O)[O-])[nH]n1 + 2 O (water): reduction of the nitro group with hydrogen, -494, -480
OCc1cc(Br)[nH]n1 ⇌ O=Cc1cc(Br)[nH]n1 + [H][H] (hydrogen): loss of hydrogen from the alcohol, 65, 30
OCc1cc(Br)[nH]n1 + ClCl (chlorine) ⇌ OC(Cl)c1cc(Br)[nH]n1 + Cl (hydrogen chloride): chlorination of a saturated carbon, -138, -134
OCc1cc(Br)n[nH]1 ⇌ O=Cc1cc(Br)n[nH]1 + [H][H] (hydrogen): loss of hydrogen from the alcohol, 64, 29
OCc1cc(Br)n[nH]1 + Cl (hydrogen chloride) ⇌ OCc1cc(Cl)n[nH]1 + Br (hydrogen bromide): exchange of bromine for chlorine, 4, 4